# Reaction enthalpies from bond strengths, computed (gas phase, 298.15 K, bond dissociation enthalpies in kcal/mol, ±0.5 kcal/mol)

FCc1cc(Br)n[nH]1 + N -> NBr + FCc1ccn[nH]1
Broken: Br-C in FCc1cc(Br)n[nH]1 84.6, N-H in N 107.2
Formed: Br-N in NBr 52.1, C-H in FCc1ccn[nH]1 117.2
ΔH = 191.8 - 169.3 = 22.5 kcal/mol